Bond strengths of CC(C)C=CCN (computed, gas phase, 298.15 K, ±0.4 kcal/mol):

bond,radicals formed,bond dissociation enthalpy (kcal/mol)
C-N,[CH2]C=CC(C)C + [NH2],71.0
C-C,[CH3] + C[CH]C=CCN,74.5
C-H,CC(C)C=C[CH]N + [H],78.6
C-H,C[C](C)C=CCN + [H],83.1
C-C,[CH]=CC(C)C + [CH2]N,93.5
C-C,C[CH]C + [CH]=CCN,99.4
N-H,CC(C)C=CC[NH] + [H],100.3
C-H,[CH2]C(C)C=CCN + [H],102.0
C-H,CC(C)C=[C]CN + [H],108.2
C-H,CC(C)[C]=CCN + [H],108.5